# Computed geometry and vibrations (gas phase, Å, at the energy minimum)

## C=CCC=C=Cc1ccncc1, C11H11N

Vibrational wavenumbers, cm⁻¹: 27, 34, 77, 88, 132, 166, 264, 310, 340, 385, 407, 442, 530, 550, 632, 658, 677, 736, 771, 837, 845, 881, 888, 909, 941, 953, 981, 1004, 1006, 1011, 1026, 1088, 1104, 1120, 1145, 1221, 1239, 1243, 1261, 1292, 1319, 1331, 1362, 1433, 1456, 1464, 1484, 1532, 1607, 1644, 1692, 2010, 3041, 3092, 3140, 3142, 3150, 3153, 3170, 3172, 3191, 3194, 3237
Zero-point energy: 492 kJ/mol
Entropy at 298.15 K (vibrations below 60 cm^-1 counted as 60): 444.3 J/(mol K)
Rotational constants (GHz): 2.312, 0.385, 0.338

23
C11H11N
C -1.2586 -2.7063 1.2073
H -1.4094 -4.1282 2.7537
C 0.8781 1.6194 -0.8129
C 1.5949 0.8056 0.1785
H -1.0906 0.8235 -0.4361
C -1.0999 2.3207 -1.9733
H -2.1668 2.2539 -2.1440
C 1.0165 -0.0750 0.9640
H 0.7195 -2.5946 0.4044
H -2.9719 -3.7568 1.8391
C -1.9159 -3.5742 1.9739
H 0.6390 -3.0431 2.1085
H 1.3995 4.0153 -3.1469
H 0.0278 -0.6315 2.6859
H 2.6656 0.9580 0.2562
C 0.4196 -0.9521 1.7258
C 1.5701 2.5389 -1.5975
C 0.2032 -2.3970 1.3444
C 0.8733 3.2976 -2.5307
C -0.4992 1.5179 -1.0171
H -1.7912 -2.1619 0.4349
H 2.6386 2.6646 -1.4856
N -0.4419 3.2054 -2.7322

## CC#CC=C=CC(=O)O, C7H6O2

Vibrational wavenumbers, cm⁻¹: 13, 45, 54, 114, 132, 232, 264, 362, 374, 410, 442, 576, 597, 674, 710, 792, 816, 885, 913, 1054, 1057, 1078, 1147, 1198, 1279, 1364, 1420, 1459, 1490, 1491, 1808, 2013, 2308, 3050, 3125, 3128, 3154, 3187, 3778
Zero-point energy: 287 kJ/mol
Entropy at 298.15 K (vibrations below 60 cm^-1 counted as 60): 417.4 J/(mol K)
Rotational constants (GHz): 4.494, 0.565, 0.546

15
C7H6O2
O -3.6074 2.1261 -0.3451
H 2.7613 -1.5520 2.5688
C 2.0933 -1.1307 0.6190
H 3.8118 -2.1496 1.2831
C -2.1543 0.3240 -0.5773
C 0.1611 -0.7705 -1.1321
C 3.1679 -1.3261 1.5850
H 0.3405 -1.0938 -2.1510
O -1.5377 2.5859 -1.0843
H -3.6667 3.0828 -0.4563
H 3.7775 -0.4278 1.6656
C 1.1968 -0.9590 -0.1714
C -2.3517 1.7856 -0.7090
H -2.9957 -0.2700 -0.2478
C -0.9968 -0.2248 -0.8470

## CC#CC=C=CCC, C8H10

Vibrational wavenumbers, cm⁻¹: 8, 52, 69, 127, 144, 230, 244, 292, 350, 367, 436, 515, 640, 716, 790, 807, 865, 890, 997, 1054, 1057, 1089, 1106, 1125, 1201, 1294, 1302, 1367, 1416, 1420, 1449, 1491, 1491, 1492, 1503, 1510, 2013, 2302, 3030, 3044, 3047, 3062, 3119, 3120, 3123, 3124, 3138, 3147
Zero-point energy: 396 kJ/mol
Entropy at 298.15 K (vibrations below 60 cm^-1 counted as 60): 413.7 J/(mol K)
Rotational constants (GHz): 4.583, 0.771, 0.721

18
C8H10
H 1.4129 -3.4754 1.9734
C 0.2098 2.6027 0.4244
C -1.2610 2.4768 0.0674
C -1.5964 1.2208 -0.6955
C 0.8820 -2.6350 0.1151
H 0.6716 -0.4927 -2.3437
H -1.5801 3.3364 -0.5267
H 0.8272 2.6219 -0.4727
C 1.2795 -3.7744 0.9352
H 0.3931 3.5175 0.9852
H 0.5224 -4.5559 0.9023
C 0.5415 -1.6913 -0.5584
H 2.2179 -4.1951 0.5791
H -2.6360 1.0632 -0.9643
H -1.8706 2.4957 0.9737
C -0.7236 0.3126 -1.0401
H 0.5350 1.7577 1.0301
C 0.1748 -0.5856 -1.3848